## Electron affinities of radicals (calculated, gas phase, 298.15 K, ±2 kJ/mol)

radical: anion; electron affinity (kJ/mol)
- C#CC1CC([NH])CO1: C#CC1CC([NH-])CO1; 118.0
- C#CC1CC(OC([CH2])=O)CO1: C#CC1CC(OC([CH2-])=O)CO1; 198.7
- C#CC1C[C](S(C)(=O)=O)CO1: C#CC1C[C-](S(C)(=O)=O)CO1; 219.2
- C#CC1CC([S])CO1: C#CC1CC([S-])CO1; 240.0
- C#CC1CC(S([CH2])(=O)=O)CO1: C#CC1CC(S([CH2-])(=O)=O)CO1; 244.7
- [C]#CC1CC(OC)CO1: [C-]#CC1CC(OC)CO1; 310.0
- [C]#CC1CC(OC(C)=O)CO1: [C-]#CC1CC(OC(C)=O)CO1; 315.5
- [C]#CC1CC(N)CO1: [C-]#CC1CC(N)CO1; 318.8
- [C]#CC1CC(c2ccccc2)CO1: [C-]#CC1CC(c2ccccc2)CO1; 319.9
- [C]#CC1CC(F)CO1: [C-]#CC1CC(F)CO1; 320.2
- [C]#CC1CC(S)CO1: [C-]#CC1CC(S)CO1; 332.8
- [C]#CC1CC([N+](=O)[O-])CO1: [C-]#CC1CC([N+](=O)[O-])CO1; 344.9
- [C]#CC1CC(S(C)(=O)=O)CO1: [C-]#CC1CC(S(C)(=O)=O)CO1; 357.3